One bond to hydrogen stretched or pressed, computed positions (Å) and forces (eV/Å, ±0.009). Atoms in the order of the SMILES, hydrogens last

molecule                 bond    relaxed length (Å)  length (Å)  force on H, away from its neighbour (eV/Å)  energy above the relaxed shape (eV)
CN(C)/C=C/c1ccc(F)cc1    C1–H14  1.089               1.415       -4.476                                      0.995
Cl/C=C\C=C\c1ccc(Cl)cc1  C5–H16  1.086               1.411       -4.612                                      1.017

CN(C)/C=C/c1ccc(F)cc1

atom  x (Å)   y (Å)   z (Å)   Fx (eV/Å)  Fy (eV/Å)  Fz (eV/Å)
C1    -0.835  3.086   -0.318  3.351      0.026      -1.037
N2    -0.894  2.220   0.835   0.274      0.106      -0.354
C3    -2.090  2.381   1.637   -0.054     0.125      -0.009
C4    -0.453  0.923   0.671   0.029      -0.070     -0.045
C5    0.149   0.406   -0.418  -0.010     0.021      -0.022
C6    0.691   -0.954  -0.471  0.022      -0.047     0.024
C7    1.108   -1.647  0.672   -0.020     0.009      -0.036
C8    1.584   -2.950  0.593   0.021      -0.014     0.049
C9    1.663   -3.555  -0.647  -0.005     0.009      -0.032
F10   2.133   -4.814  -0.730  0.003      -0.005     0.002
C11   1.290   -2.900  -1.805  -0.001     -0.027     0.008
C12   0.807   -1.602  -1.707  -0.013     0.032      0.022
H13   -1.131  4.089   -0.021  0.241      0.034      -0.060
H14   0.489   3.135   -0.816  -4.190     -0.132     1.569
H15   -1.498  2.749   -1.126  0.339      -0.038     -0.122
H16   -2.168  3.415   1.970   -0.003     -0.008     0.005
H17   -2.029  1.740   2.514   0.028      -0.011     -0.001
H18   -3.000  2.124   1.082   0.009      -0.009     0.010
H19   -0.608  0.302   1.545   -0.003     -0.005     0.019
H20   0.232   0.993   -1.322  -0.017     -0.013     0.021
H21   1.084   -1.156  1.634   0.000      0.003      0.016
H22   1.911   -3.486  1.473   -0.012     0.010      -0.020
H23   1.372   -3.404  -2.757  0.005      0.004      -0.004
H24   0.499   -1.082  -2.604  0.004      0.003      -0.007

Cl/C=C\C=C\c1ccc(Cl)cc1

atom  x (Å)   y (Å)   z (Å)   Fx (eV/Å)  Fy (eV/Å)  Fz (eV/Å)
Cl1   -4.755  -0.052  0.236   0.010      -0.011     0.007
C2    -4.062  1.153   -0.784  -0.016     -0.011     0.011
C3    -2.744  1.305   -0.960  -0.075     -0.004     0.016
C4    -1.705  0.513   -0.347  0.127      0.383      -0.330
C5    -0.400  0.743   -0.588  0.841      2.843      -2.370
C6    0.736   0.011   -0.034  0.174      0.297      -0.261
C7    0.596   -1.068  0.849   -0.092     0.010      0.003
C8    1.705   -1.733  1.345   0.025      -0.005     -0.008
C9    2.977   -1.324  0.960   0.013      0.001      0.004
Cl10  4.363   -2.155  1.577   -0.010     0.001      0.002
C11   3.149   -0.259  0.088   -0.004     -0.028     0.018
C12   2.028   0.397   -0.400  0.067      0.022      -0.007
H13   -4.795  1.777   -1.269  -0.002     0.002      -0.004
H14   -2.438  2.102   -1.628  0.029      -0.009     0.006
H15   -2.015  -0.282  0.319   0.067      -0.020     0.016
H16   -0.066  1.796   -1.466  -1.098     -3.439     2.871
H17   -0.387  -1.396  1.154   -0.009     -0.008     0.008
H18   1.593   -2.565  2.025   -0.009     0.005      -0.003
H19   4.143   0.047   -0.201  0.001      0.003      -0.002
H20   2.157   1.230   -1.081  -0.038     -0.035     0.025